# Computed vibrations of C[Si](C)(C)[C@@H]1[C@H]2C=CC=C[C@H]21, C10H16Si (isolated molecules, harmonic)

Vibrational wavenumbers, cm⁻¹: 20, 74, 99, 145, 162, 166, 180, 185, 188, 228, 242, 307, 314, 382, 528, 594, 611, 620, 652, 675, 700, 700, 749, 759, 769, 779, 806, 852, 862, 862, 890, 944, 950, 969, 978, 1006, 1012, 1038, 1095, 1121, 1180, 1203, 1220, 1244, 1287, 1288, 1295, 1361, 1411, 1428, 1458, 1460, 1460, 1470, 1470, 1472, 1478, 1605, 1678, 3026, 3026, 3027, 3107, 3108, 3110, 3110, 3111, 3111, 3116, 3146, 3154, 3172, 3177, 3191, 3202
Zero-point energy: 601.6 kJ/mol
Entropy at 298.15 K (vibrations below 60 cm^-1 counted as 60): 469.5 J/(mol K)
Rotational constants (GHz): 1.826, 0.577, 0.534